Enthalpies of isomers of C10H12F3N5O4S (calculated, gas phase, 298.15 K, machine-learned potential, ±0.3 kcal/mol)

| isomer | relative enthalpy (kcal/mol) |
| --- | --- |
| O=C(Nc1nc(NO)ns1)[C@H]1CC[C@H]([N+](=O)[O-])C[C@@H]1C(F)(F)F | 0.0 |
| O=C(Nc1nc(NO)ns1)[C@H]1CC[C@H]([N+](=O)[O-])C[C@H]1C(F)(F)F | 0.0 |
| O=C(Nc1nc(NO)ns1)[C@H]1CC[C@@H]([N+](=O)[O-])C[C@H]1C(F)(F)F | 1.5 |
| O=C(Nc1nc(NO)ns1)[C@H]1CC[C@@H]([N+](=O)[O-])C[C@@H]1C(F)(F)F | 1.8 |